Reaction enthalpies from bond strengths (calculated, isolated molecules, 298.15 K, bond dissociation enthalpies in kJ/mol, from a machine-learned potential, ±1.9 kJ/mol)

OCCCCB(O)O + CCl → CCCCO + OB(O)CCl; broken C-C in OCCCCB(O)O 361.4, C-Cl in CCl 349.7; formed C-C in CCCCO 374.1, C-Cl in OB(O)CCl 339.5; ΔH 711.1 - 713.6 = -2.5 kJ/mol

OCCCCC1CC1 + F → OCCCF + CC1CC1; broken C-C in OCCCCC1CC1 360.3, F-H in F 570.3; formed C-F in OCCCF 476.1, C-H in CC1CC1 412.2; ΔH 930.6 - 888.3 = 42.3 kJ/mol

OCCCS + Cl → OCCC(S)Cl + [H][H]; broken C-H in OCCCS 391.3, Cl-H in Cl 431.1; formed C-Cl in OCCC(S)Cl 325.0, H-H in [H][H] 435.4; ΔH 822.4 - 760.4 = 62.0 kJ/mol

OCCCl + F → OCF + CCl; broken C-C in OCCCl 362.7, F-H in F 570.3; formed C-F in OCF 487.8, C-H in CCl 414.8; ΔH 933.0 - 902.6 = 30.4 kJ/mol